## Calculated bond dissociation enthalpy by substituent (isolated molecules, 298.15 K, ±2 kJ/mol)

substituent: molecule; product; bond dissociation enthalpy (kJ/mol)
vinyl: C=Cc1ccc(F)nc1; C=Cc1[c]nc(F)cc1 + [H]; 452.4
aminomethyl: NCc1ccc(F)nc1; NCc1[c]nc(F)cc1 + [H]; 453.7
bromo: Fc1ccc(Br)cn1; Fc1ccc(Br)[c]n1 + [H]; 460.3
tert-butyl: CC(C)(C)c1ccc(F)nc1; CC(C)(C)c1[c]nc(F)cc1 + [H]; 447.4
methylthio: CSc1ccc(F)nc1; CSc1[c]nc(F)cc1 + [H]; 450.0

cyano: CCC(C)CCC#N; CCC(C)C[CH]C#N + [H]; 388.2
ethynyl: C#CCCC(C)CC; C#C[CH]CC(C)CC + [H]; 372.1
nitro: CCC(C)CC[N+](=O)[O-]; CCC(C)C[CH][N+](=O)[O-] + [H]; 403.4
aminomethyl: CCC(C)CCCN; CCC(C)C[CH]CN + [H]; 414.5
hydroxymethyl: CCC(C)CCCO; CCC(C)C[CH]CO + [H]; 412.4

methoxy: COCC#CCc1ccccc1; COCC#C[CH]c1ccccc1 + [H]; 329.6
amino: NCC#CCc1ccccc1; NCC#C[CH]c1ccccc1 + [H]; 327.7
acetoxy: CC(=O)OCC#CCc1ccccc1; CC(=O)OCC#C[CH]c1ccccc1 + [H]; 331.5
ethyl: CCCC#CCc1ccccc1; CCCC#C[CH]c1ccccc1 + [H]; 327.3
hydroxymethyl: OCCC#CCc1ccccc1; OCCC#C[CH]c1ccccc1 + [H]; 330.6